Tautomers, calculated (gas phase, 298.15 K, ±1.7 kJ/mol):

| tautomer A | tautomer B | ΔH (A to B) (kJ/mol) | ΔG (A to B) (kJ/mol) |
| --- | --- | --- | --- |
| CSC1CC(=O)N(O)C1 | CSC1C=C(O)N(O)C1 | 84.2 | 85.8 |